Calculated conformers (isolated molecules, atoms numbered as in the SMILES, hydrogens last, ±0.4 kJ/mol):

CN[C@@]12CN[C@@](C=O)([N+](=O)[O-])[C@@H](C)[C@@H]1[C@@H]([C@@H](N)S(N)(=O)=O)N2:

conformer: shape | ΔE (kJ/mol)
1: C1-N2-C3-C4 -174°; N5-C6-C7-O8 -12°; N5-C6-N9-O10 -171°; C14-C15-C16-N17 156°; C15-C16-N17-H38 67°; hydrogen bond N19-H···O8 2.16 Å | 0.0
2: C1-N2-C3-C4 79°; N5-C6-C7-O8 -107°; N5-C6-N9-O10 -144°; C14-C15-C16-N17 63°; C15-C16-N17-H38 175°; hydrogen bond N5-H···O11 2.15 Å | 1.0
3: C1-N2-C3-C4 69°; N5-C6-C7-O8 0°; N5-C6-N9-O10 43°; C14-C15-C16-N17 -54°; C15-C16-N17-H38 -176°; hydrogen bond N5-H···O8 2.14 Å; hydrogen bond N19-H···N2 1.90 Å; hydrogen bond N22-H···O20 2.09 Å | 6.8
4: C1-N2-C3-C4 59°; N5-C6-C7-O8 2°; N5-C6-N9-O10 44°; C14-C15-C16-N17 160°; C15-C16-N17-H38 59°; hydrogen bond N5-H···O8 2.16 Å | 11.5
5: C1-N2-C3-C4 79°; N5-C6-C7-O8 -106°; N5-C6-N9-O10 40°; C14-C15-C16-N17 166°; C15-C16-N17-H38 -48°; hydrogen bond N5-H···O10 2.15 Å | 14.6

CN[C@@]12CN[C@@](C=O)([N+](=O)[O-])[C@@H](C)[C@@H]1[C@H]([C@H](N)S(N)(=O)=O)N2:

1: C1-N2-C3-C4 55°; N5-C6-C7-O8 3°; N5-C6-N9-O10 73°; C14-C15-C16-N17 -68°; C15-C16-N17-H38 -42° | 0.0
2: C1-N2-C3-C4 57°; N5-C6-C7-O8 -107°; N5-C6-N9-O10 32°; C14-C15-C16-N17 -65°; C15-C16-N17-H38 -49° | 0.7
3: C1-N2-C3-C4 -58°; N5-C6-C7-O8 -111°; N5-C6-N9-O10 46°; C14-C15-C16-N17 -66°; C15-C16-N17-H38 -171° | 3.7
4: C1-N2-C3-C4 55°; N5-C6-C7-O8 -124°; N5-C6-N9-O10 -115°; C14-C15-C16-N17 -69°; C15-C16-N17-H38 -42° | 3.8
5: C1-N2-C3-C4 -52°; N5-C6-C7-O8 5°; N5-C6-N9-O10 53°; C14-C15-C16-N17 -65°; C15-C16-N17-H38 -169° | 4.3

CN[C@@]12CN[C@@](C=O)([N+](=O)[O-])[C@H](C)[C@@H]1[C@@H]([C@@H](N)S(N)(=O)=O)N2:

1: C1-N2-C3-C4 73°; N5-C6-C7-O8 -102°; N5-C6-N9-O10 -144°; C14-C15-C16-N17 62°; C15-C16-N17-H38 49° | 0.0
2: C1-N2-C3-C4 69°; N5-C6-C7-O8 -3°; N5-C6-N9-O10 147°; C14-C15-C16-N17 61°; C15-C16-N17-H38 171° | 3.4
3: C1-N2-C3-C4 71°; N5-C6-C7-O8 -156°; N5-C6-N9-O10 -42°; C14-C15-C16-N17 164°; C15-C16-N17-H38 54° | 4.1
4: C1-N2-C3-C4 68°; N5-C6-C7-O8 -3°; N5-C6-N9-O10 148°; C14-C15-C16-N17 -50°; C15-C16-N17-H38 63° | 18.4
5: C1-N2-C3-C4 66°; N5-C6-C7-O8 8°; N5-C6-N9-O10 153°; C14-C15-C16-N17 160°; C15-C16-N17-H38 176° | 22.1

CN[C@@]12CN[C@@](C=O)([N+](=O)[O-])[C@H](C)[C@@H]1[C@@H]([C@H](N)S(N)(=O)=O)N2:

1: C1-N2-C3-C4 59°; N5-C6-C7-O8 -10°; N5-C6-N9-O10 -105°; C14-C15-C16-N17 -73°; C15-C16-N17-H38 179°; hydrogen bond N5-H···O8 2.11 Å; hydrogen bond N22-H···O20 2.17 Å | 0.0
2: C1-N2-C3-C4 -160°; N5-C6-C7-O8 -7°; N5-C6-N9-O10 -7°; C14-C15-C16-N17 52°; C15-C16-N17-H38 -70° | 1.9
3: C1-N2-C3-C4 64°; N5-C6-C7-O8 -4°; N5-C6-N9-O10 13°; C14-C15-C16-N17 -73°; C15-C16-N17-H38 -64°; hydrogen bond N22-H···O21 2.16 Å | 7.9
4: C1-N2-C3-C4 59°; N5-C6-C7-O8 -14°; N5-C6-N9-O10 75°; C14-C15-C16-N17 64°; C15-C16-N17-H38 -170°; hydrogen bond N5-H···O8 2.11 Å; hydrogen bond N17-H···N2 2.29 Å | 8.9
5: C1-N2-C3-C4 61°; N5-C6-C7-O8 -5°; N5-C6-N9-O10 6°; C14-C15-C16-N17 60°; C15-C16-N17-H38 -179°; hydrogen bond N2-H···O10 2.13 Å | 9.0

CN[C@@]12CN[C@@H](Cl)O[C@@]1(P(C)C)CC[C@@H]2C(C)C:

1: C1-N2-C3-C4 129°; O8-C9-P10-C11 44°; C14-C15-C16-C17 45°; N2 on C3 axial; C15 on C3 equatorial; Cl7 on C6 equatorial; P10 on C9 axial; C13 on C9 equatorial; hydrogen bond N2-H···O8 2.16 Å | 0.0
2: C1-N2-C3-C4 52°; O8-C9-P10-C11 -73°; C14-C15-C16-C17 54°; N2 on C3 axial; C15 on C3 equatorial; Cl7 on C6 equatorial; P10 on C9 axial; C13 on C9 equatorial; hydrogen bond N2-H···O8 2.21 Å | 0.1
3: C1-N2-C3-C4 52°; O8-C9-P10-C11 32°; C14-C15-C16-C17 43°; N2 on C3 axial; C15 on C3 equatorial; Cl7 on C6 equatorial; P10 on C9 axial; C13 on C9 equatorial | 0.7
4: C1-N2-C3-C4 62°; O8-C9-P10-C11 27°; C14-C15-C16-C17 177°; N2 on C3 axial; C15 on C3 equatorial; Cl7 on C6 equatorial; P10 on C9 axial; C13 on C9 equatorial | 5.1
5: C1-N2-C3-C4 -175°; O8-C9-P10-C11 64°; C14-C15-C16-C17 168° | 5.5

CN[C@@]12COCC[C@@H]1NCc1[nH]ccc12:

1: C1-N2-C3-C4 170°; N2 on C3 axial; C15 on C3 equatorial; N9 on C8 axial | 0.0
2: C1-N2-C3-C4 175° | 10.6
3: C1-N2-C3-C4 -18°; N2 on C3 axial; C15 on C3 equatorial; N9 on C8 axial | 11.4
4: C1-N2-C3-C4 53° | 18.3
5: C1-N2-C3-C4 -59° | 27.5